## Computed electron affinities of radicals (gas phase, 298.15 K, from a machine-learned potential, ±2 kJ/mol)

| radical | anion | electron affinity (kJ/mol) |
| --- | --- | --- |
| Cc1ccc(C=CC(C=O)C[NH])cc1 | Cc1ccc(C=CC(C=O)C[NH-])cc1 | 135 |
| Cc1ccc(C=C[C](C=O)CN)cc1 | Cc1ccc(C=C[C-](C=O)CN)cc1 | 203 |
| [CH2]S(=O)C=CCC=O | [CH2-]S(=O)C=CCC=O | 204 |
| CS[C](C=O)C=CC(C)C | CS[C-](C=O)C=CC(C)C | 206 |
| C[Si](C)(C)C=C[CH]C=O | C[Si](C)(C)C=C[CH-]C=O | 213 |
| CSC=C[C]([SiH3])C=O | CSC=C[C-]([SiH3])C=O | 227 |
| CS(=O)C(C=O)C=C[CH]C(=O)O | CS(=O)C(C=O)C=C[CH-]C(=O)O | 231 |
| Cc1ccc([C](C=O)C=CCCO)cc1 | Cc1ccc([C-](C=O)C=CCCO)cc1 | 231 |
| Cc1ccc(C(C=O)C=CCC[O])cc1 | Cc1ccc(C(C=O)C=CCC[O-])cc1 | 242 |
| CS(=O)C=C[CH]C=O | CS(=O)C=C[CH-]C=O | 244 |
| CS[C](C=O)C=CC(F)F | CS[C-](C=O)C=CC(F)F | 258 |
| CS[C](C=O)C=Cc1ccc(C(F)(F)F)cc1 | CS[C-](C=O)C=Cc1ccc(C(F)(F)F)cc1 | 260 |
| CS[C](C=O)C=CC#N | CS[C-](C=O)C=CC#N | 272 |
| CS(=O)[C](C=O)C=CC(N)=O | CS(=O)[C-](C=O)C=CC(N)=O | 281 |
| CS(=O)[C](C=O)C=CCC(=O)O | CS(=O)[C-](C=O)C=CCC(=O)O | 303 |
| CS(=O)[C](C=O)C=CC#N | CS(=O)[C-](C=O)C=CC#N | 319 |
| CS(=O)C(C=O)C=CC([NH])=O | CS(=O)C(C=O)C=CC([NH-])=O | 337 |
| CS(=O)C(C=O)C=CCC([O])=O | CS(=O)C(C=O)C=CCC(=O)[O-] | 391 |